Computed bonds broken and formed (gas phase, 298.15 K, bond dissociation enthalpies in kJ/mol, ±2 kJ/mol):

NCc1cscc1N + chlorine (ClCl) -> NCc1csc(Cl)c1N + hydrogen chloride (Cl); broken C-H in NCc1cscc1N 495, Cl-Cl in chlorine (ClCl) 242; formed C-Cl in NCc1csc(Cl)c1N 420, H-Cl in hydrogen chloride (Cl) 431; ΔH 737 - 851 = -114 kJ/mol

CC(=O)NC(C)CS + methane (C) -> CCC(C)NC(C)=O + hydrogen sulfide (S); broken C-S in CC(=O)NC(C)CS 318, C-H in methane (C) 438; formed C-C in CCC(C)NC(C)=O 376, S-H in hydrogen sulfide (S) 380; ΔH 756 - 756 = 0 kJ/mol

C=CCNCS + ammonia (N) -> C=CN + CNCS; broken C-C in C=CCNCS 391, N-H in ammonia (N) 449; formed C-N in C=CN 427, C-H in CNCS 388; ΔH 840 - 815 = 25 kJ/mol